## Reaction enthalpies from bond strengths (calculated, isolated molecules, 298.15 K, bond dissociation enthalpies in kJ/mol, ±2 kJ/mol)

CC(=O)ON=CCCl + methane, C -> CC(=O)ON=CC(C)Cl + hydrogen, [H][H]
Broken: C-H in CC(=O)ON=CCCl 358.4, C-H in methane, C 438.0
Formed: C-C in CC(=O)ON=CC(C)Cl 322.9, H-H in hydrogen, [H][H] 435.4
ΔH = 796.4 - 758.3 = 38.1 kJ/mol

CN(C)C1CN(Cc2ccccc2)CCO1 + hydrogen fluoride, F -> FC1CN(Cc2ccccc2)CCO1 + dimethylamine, CNC
Broken: C-N in CN(C)C1CN(Cc2ccccc2)CCO1 341.6, F-H in hydrogen fluoride, F 570.3
Formed: C-F in FC1CN(Cc2ccccc2)CCO1 492.9, N-H in dimethylamine, CNC 392.6
ΔH = 911.9 - 885.5 = 26.4 kJ/mol

COC1CN(OC)CCO1 + hydrogen, [H][H] -> methanol, CO + COC1CNCCO1
Broken: O-N in COC1CN(OC)CCO1 229.2, H-H in hydrogen, [H][H] 435.4
Formed: O-H in methanol, CO 438.1, N-H in COC1CNCCO1 396.8
ΔH = 664.6 - 834.9 = -170.3 kJ/mol